# Effects of one substituent, calculated (isolated molecules, 298.15 K, from a machine-learned potential, ±0.02 eV)

## Bond dissociation enthalpy

substituent	molecule	product	bond dissociation enthalpy (eV)
vinyl	C=CCC(O)(OC)OC	[CH2]OC(O)(CC=C)OC + [H]	4.232
2-thienyl	COC(O)(Cc1cccs1)OC	[CH2]OC(O)(Cc1cccs1)OC + [H]	4.260
methylsulfonyl	COC(O)(CS(C)(=O)=O)OC	[CH2]OC(O)(CS(C)(=O)=O)OC + [H]	4.204
tert-butyl	COC(O)(CC(C)(C)C)OC	[CH2]OC(O)(CC(C)(C)C)OC + [H]	4.190
methoxycarbonyl	COC(=O)CC(O)(OC)OC	[CH2]OC(O)(CC(=O)OC)OC + [H]	4.179
fluoromethyl	COC(O)(CCF)OC	[CH2]OC(O)(CCF)OC + [H]	4.251
H	COC(C)(O)OC	[CH2]OC(C)(O)OC + [H]	4.199
4-methylphenyl	COC(O)(Cc1ccc(C)cc1)OC	[CH2]OC(O)(Cc1ccc(C)cc1)OC + [H]	4.148

substituent	molecule	product	bond dissociation enthalpy (eV)
nitro	O=[N+]([O-])N1CCC(O)C1	O=[N+]([O-])N1[CH]C(O)CC1 + [H]	3.995
aminomethyl	NCN1CCC(O)C1	NCN1[CH]C(O)CC1 + [H]	3.928
mercapto	OC1CCN(S)C1	OC1[CH]N(S)CC1 + [H]	4.059
isopropyl	CC(C)N1CCC(O)C1	CC(C)N1[CH]C(O)CC1 + [H]	3.904
carboxy	O=C(O)N1CCC(O)C1	O=C(O)N1[CH]C(O)CC1 + [H]	3.984
methylsulfonyl	CS(=O)(=O)N1CCC(O)C1	CS(=O)(=O)N1[CH]C(O)CC1 + [H]	4.052
amino	NN1CCC(O)C1	NN1[CH]C(O)CC1 + [H]	3.983
methoxycarbonyl	COC(=O)N1CCC(O)C1	COC(=O)N1[CH]C(O)CC1 + [H]	3.970

## Proton affinity

substituent	molecule	product	proton affinity (eV)
H	C#CC(O)C(C)=O	C#CC(O)C(C)=[OH+]	8.501
4-fluorophenyl	C#CC(O)C(=O)Cc1ccc(F)cc1	C#CC(O)C(=[OH+])Cc1ccc(F)cc1	8.626
propynyl	C#CC(O)C(=O)CC#CC	C#CC(O)C(=[OH+])CC#CC	8.534
nitro	C#CC(O)C(=O)C[N+](=O)[O-]	C#CC(O)C(=[OH+])C[N+](=O)[O-]	8.017
benzyl	C#CC(O)C(=O)CCc1ccccc1	C#CC(O)C(=[OH+])CCc1ccccc1	8.707
isopropenyl	C#CC(O)C(=O)CC(=C)C	C#CC(O)C(=[OH+])CC(=C)C	8.648